Isomers, calculated (isolated molecules, 298.15 K, machine-learned potential, ±1 kJ/mol):

C14H10N2O2

{"isomer": "C#CC[C@@H]1C(=O)NC(=O)[C@H]1c1ccc(C#N)cc1", "relative_enthalpy_kj_per_mol": 0}
{"isomer": "C#CC[C@@H]1C(=O)NC(=O)[C@@H]1c1ccc(C#N)cc1", "relative_enthalpy_kj_per_mol": 7}

C4H4ClF2N

{"isomer": "FC(F)/C=C/C=N/Cl", "relative_enthalpy_kj_per_mol": 0}
{"isomer": "FC(F)/C=C/C=N\\Cl", "relative_enthalpy_kj_per_mol": 5}
{"isomer": "FC(F)/C=C\\C=N\\Cl", "relative_enthalpy_kj_per_mol": 12}
{"isomer": "FC(F)/C=C\\C=N/Cl", "relative_enthalpy_kj_per_mol": 17}